Tautomers, computed (gas phase, 298.15 K, machine-learned potential, ±0.02 eV)

tautomer A,tautomer B,ΔH (A to B) (eV),ΔG (A to B) (eV)
CC(O)=CCOC1CCC(=C(N)O)S1,CC(=O)CCOC1CCC(C(N)=O)S1,-1.580,-1.572
CC(O)=CCOC1CCC(C(=N)O)S1,CC(=O)CCOC1CCC(C(N)=O)S1,-1.130,-1.134
CC(O)=CCOC1CCC(C(N)=O)S1,CC(=O)CCOC1CCC(C(N)=O)S1,-0.477,-0.520
C=C(O)CCOC1CCC(C(N)=O)S1,CC(=O)CCOC1CCC(C(N)=O)S1,-0.543,-0.580
C=C(O)CCc1nc(NCO)ns1,CC(=O)CCc1nc(NCO)ns1,-0.475,-0.516
CC(=O)CC=C1N=C(NCO)NS1,CC(=O)CCc1nc(NCO)ns1,-1.137,-1.092
CC(O)=CC=C1NC(NCO)=NS1,CC(=O)CCc1nc(NCO)ns1,-1.231,-1.219
CC(O)=CCc1nc(=NCO)[nH]s1,CC(=O)CCc1nc(NCO)ns1,-1.283,-1.318
CC(O)=CN(C)C1C(O)=CC=C2CC(C)N=C21,CC(=O)CN(C)c1c(O)ccc2c1NC(C)C2,-1.308,-1.293
CC(=O)CN(C)C1=C2NC(C)CC2=CCC1=O,CC(=O)CN(C)c1c(O)ccc2c1NC(C)C2,-0.381,-0.354
CC(=O)CN(C)C1C(=O)C=CC2=C1NC(C)C2,CC(=O)CN(C)c1c(O)ccc2c1NC(C)C2,-0.853,-0.829
C=C(O)CN(C)C1C(=O)C=CC2CC(C)N=C21,CC(=O)CN(C)c1c(O)ccc2c1NC(C)C2,-1.320,-1.332
C=C(O)CNC1NCCCN1,CC(=O)CNC1NCCCN1,-0.507,-0.515
CC(O)=CNC1NCCCN1,CC(=O)CNC1NCCCN1,-0.269,-0.299
CC(=O)COC1C(O)=CN=C1Cl,CC(=O)COc1c(O)c[nH]c1Cl,-0.470,-0.479
C=C(O)COC1C(=O)CN=C1Cl,CC(=O)COc1c(O)c[nH]c1Cl,-0.558,-0.582
CC(O)=COc1c(O)c[nH]c1Cl,CC(=O)COc1c(O)c[nH]c1Cl,-0.451,-0.453
C=C(O)COc1c(O)c[nH]c1Cl,CC(=O)COc1c(O)c[nH]c1Cl,-0.543,-0.579
C=C(O)COc1ccnnc1,CC(=O)COc1ccnnc1,-0.472,-0.496
CC(O)=COc1ccnnc1,CC(=O)COc1ccnnc1,-0.319,-0.330
CC(O)=COc1cncnc1OC(F)(F)F,CC(=O)COc1cncnc1OC(F)(F)F,-0.311,-0.332
C=C(O)COc1cncnc1OC(F)(F)F,CC(=O)COc1cncnc1OC(F)(F)F,-0.477,-0.516